Computed reaction thermochemistry (gas phase, 298.15 K, ±0.6 kcal/mol):

reaction	type	ΔH (kcal/mol)
FC1CCCC(F)N1 + chlorine, ClCl = FC1CCCC(F)(Cl)N1 + hydrogen chloride, Cl	chlorination of a saturated carbon	-31.1
FC1CCCC(F)N1 + chlorine, ClCl = FC1CCC(Cl)C(F)N1 + hydrogen chloride, Cl	chlorination of a saturated carbon	-29.4